**Isomers, computed (isolated molecules, 298.15 K, from a machine-learned potential, ±0.011 eV)**

C3H4N2

| isomer | enthalpy above the lowest of these (eV) |
| --- | --- |
| imidazole (c1c[nH]cn1) | 0.000 |
| C=CC=[N+]=[N-] | 2.061 |
| c1cn[nH]c1 | 0.470 |

C9H16N2O4S2

| isomer | enthalpy above the lowest of these (eV) |
| --- | --- |
| CCO/C(=N/O)[C@@H](C)S[C@@H]1[C@H](SC)[C@H]1[N+](=O)[O-] | 0.000 |
| CCO/C(=N/O)[C@@H](C)S[C@H]1[C@H](SC)[C@@H]1[N+](=O)[O-] | 0.037 |
| CCO/C(=N/O)[C@@H](C)S[C@@H]1[C@@H](SC)[C@H]1[N+](=O)[O-] | 0.077 |
| CCO/C(=N/O)[C@@H](C)S[C@@H]1[C@@H](SC)[C@@H]1[N+](=O)[O-] | 0.110 |